Effects of one substituent (calculated, isolated molecules, 298.15 K, ±0.02 eV)

Loss of water:

- trimethylsilyl: CSCC(O)(O)[Si](C)(C)C; CSC=C(O)[Si](C)(C)C + O; 0.372
- tert-butyl: CSCC(O)(O)C(C)(C)C; CSC=C(O)C(C)(C)C + O; 0.529
- propynyl: CC#CC(O)(O)CSC; CC#CC(O)=CSC + O; 0.561
- H: CSCC(O)O; CSC=CO + O; 0.593
- carbamoyl: CSCC(O)(O)C(N)=O; CSC=C(O)C(N)=O + O; 0.640
- acetamido: CSCC(O)(O)NC(C)=O; CSC=C(O)NC(C)=O + O; 0.736
- methylthio: CSCC(O)(O)SC; CSC=C(O)SC + O; 0.741
- acetoxy: CSCC(O)(O)OC(C)=O; CSC=C(O)OC(C)=O + O; 1.066

Oxidation of the C(=O)-H group with hydrogen peroxide with OO:

substituent: molecule; product; reaction enthalpy (eV)
- dimethylphosphino: CP(C)C(C=O)CCF; CP(C)C(CCF)C(=O)O + O; -3.851
- H: O=CCCCF; O=C(O)CCCF + O; -3.848
- methyl: CC(C=O)CCF; CC(CCF)C(=O)O + O; -3.840
- carbamoyl: NC(=O)C(C=O)CCF; NC(=O)C(CCF)C(=O)O + O; -3.803
- cyclobutyl: O=CC(CCF)C1CCC1; O=C(O)C(CCF)C1CCC1 + O; -3.803
- cyano: N#CC(C=O)CCF; N#CC(CCF)C(=O)O + O; -3.777
- propynyl: CC#CC(C=O)CCF; CC#CC(CCF)C(=O)O + O; -3.765
- mercapto: O=CC(S)CCF; O=C(O)C(S)CCF + O; -3.763